**Tautomers (computed, isolated molecules, 298.15 K, ±3 kJ/mol)**

tautomer A                  tautomer B                  ΔH (A to B) (kJ/mol)  ΔG (A to B) (kJ/mol)  B at equilibrium (%)
N=C(O)c1ccc(OP(=O)(O)O)cc1  NC(=O)c1ccc(OP(=O)(O)O)cc1  -48                   -49                   >99